Bond dissociation enthalpies (calculated, isolated molecules, 298.15 K, some bonds left out, ±0.6 kcal/mol)

CC(=O)N1CCOC(c2ccccc2)C1:

bond: radicals formed; bond dissociation enthalpy (kcal/mol)
C-C: [CH3] (methyl radical) + O=[C]N1CCOC(c2ccccc2)C1; 86.6
C-N: C[C]=O (acetyl radical) + c1ccc(C2C[N]CCO2)cc1; 90.6
C-C: CC(=O)N1C[CH]OCC1 + [c]1ccccc1 (phenyl radical); 102.1
C-H: [CH2]C(=O)N1CCOC(c2ccccc2)C1 + [H] (hydrogen atom); 99.1
C-H: CC(=O)N1[CH]COC(c2ccccc2)C1 + [H] (hydrogen atom); 94.3
C-H: CC(=O)N1C[CH]OC(c2ccccc2)C1 + [H] (hydrogen atom); 97.3
C-H: CC(=O)N1CCO[C](c2ccccc2)C1 + [H] (hydrogen atom); 87.2
C-H: CC(=O)N1CCOC(c2[c]cccc2)C1 + [H] (hydrogen atom); 112.3
C-H: CC(=O)N1CCOC(c2c[c]ccc2)C1 + [H] (hydrogen atom); 112.8
C-H: CC(=O)N1CCOC(c2cc[c]cc2)C1 + [H] (hydrogen atom); 112.9
C-H: CC(=O)N1[CH]C(c2ccccc2)OCC1 + [H] (hydrogen atom); 93.6

O=C(CC1CC1)Nc1cccc(C(F)(F)F)c1:

C-C: O=[C]Nc1cccc(C(F)(F)F)c1 + [CH2]C1CC1; 86.1
C-C: [CH2]C(=O)Nc1cccc(C(F)(F)F)c1 + [CH]1CC1; 95.7
C-N: O=[C]CC1CC1 + [NH]c1cccc(C(F)(F)F)c1; 85.5
C-N: [NH]C(=O)CC1CC1 + FC(F)(F)c1c[c]ccc1; 111.8
C-C: O=C(CC1CC1)Nc1c[c]ccc1 + F[C](F)F; 110.6
C-F: O=C(CC1CC1)Nc1cccc([C](F)F)c1 + [F] (fluorine atom); 119.7
C-H: O=C([CH]C1CC1)Nc1cccc(C(F)(F)F)c1 + [H] (hydrogen atom); 91.1
C-H: O=C(C[C]1CC1)Nc1cccc(C(F)(F)F)c1 + [H] (hydrogen atom); 106.3
C-H: O=C(CC1[CH]C1)Nc1cccc(C(F)(F)F)c1 + [H] (hydrogen atom); 109.1
N-H: O=C(CC1CC1)[N]c1cccc(C(F)(F)F)c1 + [H] (hydrogen atom); 98.7
C-H: O=C(CC1CC1)Nc1[c]ccc(C(F)(F)F)c1 + [H] (hydrogen atom); 113.7
C-H: O=C(CC1CC1)Nc1c[c]cc(C(F)(F)F)c1 + [H] (hydrogen atom); 113.2
C-H: O=C(CC1CC1)Nc1cc[c]c(C(F)(F)F)c1 + [H] (hydrogen atom); 114.9
C-H: O=C(CC1CC1)Nc1[c]c(C(F)(F)F)ccc1 + [H] (hydrogen atom); 114.5

C=CC[Si](C)(C)c1cc(S(N)(=O)=O)cs1:

C-C: [CH]=C (vinyl radical) + [CH2][Si](C)(C)c1cc(S(N)(=O)=O)cs1; 99.5
C-Si: [CH2]C=C (allyl radical) + C[Si](C)c1cc(S(N)(=O)=O)cs1; 76.4
C-Si: C=CC[Si](C)c1cc(S(N)(=O)=O)cs1 + [CH3] (methyl radical); 91.8
C-Si: C=CC[Si](C)C + NS(=O)(=O)c1c[c]sc1; 113.0
C-S: C=CC[Si](C)(C)c1c[c]cs1 + N[S](=O)=O; 87.1
N-S: C=CC[Si](C)(C)c1cc([S](=O)=O)cs1 + [NH2] (amino radical); 76.8
C-H: [CH]=CC[Si](C)(C)c1cc(S(N)(=O)=O)cs1 + [H] (hydrogen atom); 111.4
C-H: C=[C]C[Si](C)(C)c1cc(S(N)(=O)=O)cs1 + [H] (hydrogen atom); 107.2
C-H: C=C[CH][Si](C)(C)c1cc(S(N)(=O)=O)cs1 + [H] (hydrogen atom); 86.0
C-H: [CH2][Si](C)(CC=C)c1cc(S(N)(=O)=O)cs1 + [H] (hydrogen atom); 101.7
C-H: C=CC[Si](C)(C)c1[c]c(S(N)(=O)=O)cs1 + [H] (hydrogen atom); 115.5
N-H: C=CC[Si](C)(C)c1cc(S([NH])(=O)=O)cs1 + [H] (hydrogen atom); 105.9
C-H: C=CC[Si](C)(C)c1cc(S(N)(=O)=O)[c]s1 + [H] (hydrogen atom); 119.4

CN(C)c1nc(C(F)(F)F)co1:

C-N: [CH3] (methyl radical) + C[N]c1nc(C(F)(F)F)co1; 72.7
C-N: C[N]C + FC(F)(F)c1co[c]n1; 110.5
C-C: CN(C)c1n[c]co1 + F[C](F)F; 115.8
C-F: CN(C)c1nc([C](F)F)co1 + [F] (fluorine atom); 120.7
C-H: [CH2]N(C)c1nc(C(F)(F)F)co1 + [H] (hydrogen atom); 92.7
C-H: CN(C)c1nc(C(F)(F)F)[c]o1 + [H] (hydrogen atom); 122.9

C#CN(N)c1onnc1N(C)c1cnc2cccnc2c1:

C-N: [C]#C + CN(c1cnc2cccnc2c1)c1nnoc1[N]N; 84.6
N-N: C#C[N]c1onnc1N(C)c1cnc2cccnc2c1 + [NH2] (amino radical); 37.9
C-N: C#CN(N)c1[c]nno1 + C[N]c1cnc2cccnc2c1; 95.6
C-H: [C]#CN(N)c1onnc1N(C)c1cnc2cccnc2c1 + [H] (hydrogen atom); 119.4
N-H: C#CN([NH])c1onnc1N(C)c1cnc2cccnc2c1 + [H] (hydrogen atom); 85.7
C-H: C#CN(N)c1onnc1N([CH2])c1cnc2cccnc2c1 + [H] (hydrogen atom); 93.6
C-H: C#CN(N)c1onnc1N(C)c1[c]nc2cccnc2c1 + [H] (hydrogen atom); 105.0
C-H: C#CN(N)c1onnc1N(C)c1cnc2[c]ccnc2c1 + [H] (hydrogen atom); 114.2
C-H: C#CN(N)c1onnc1N(C)c1cnc2c[c]cnc2c1 + [H] (hydrogen atom); 113.4
C-H: C#CN(N)c1onnc1N(C)c1cnc2cc[c]nc2c1 + [H] (hydrogen atom); 106.4
C-H: C#CN(N)c1onnc1N(C)c1[c]c2ncccc2nc1 + [H] (hydrogen atom); 114.8

CC(C)(C)C1CCCCC1C(=O)O:

C-C: [CH3] (methyl radical) + C[C](C)C1CCCCC1C(=O)O; 82.6
C-C: C[C](C)C (tert-butyl radical) + O=C(O)C1[CH]CCCC1; 81.4
C-C: CC(C)(C)C1[CH]CCCC1 + O=[C]O; 88.9
C-O: CC(C)(C)C1CCCCC1[C]=O + [OH] (hydroxyl radical); 108.2
C-H: [CH2]C(C)(C)C1CCCCC1C(=O)O + [H] (hydrogen atom); 101.8
C-H: CC(C)(C)[C]1CCCCC1C(=O)O + [H] (hydrogen atom); 95.3
C-H: CC(C)(C)C1[CH]CCCC1C(=O)O + [H] (hydrogen atom); 97.6
C-H: CC(C)(C)C1C[CH]CCC1C(=O)O + [H] (hydrogen atom); 99.1
C-H: CC(C)(C)C1CC[CH]CC1C(=O)O + [H] (hydrogen atom); 99.4
C-H: CC(C)(C)C1CCC[CH]C1C(=O)O + [H] (hydrogen atom); 98.8
C-H: CC(C)(C)C1CCCC[C]1C(=O)O + [H] (hydrogen atom); 91.8
O-H: CC(C)(C)C1CCCCC1C([O])=O + [H] (hydrogen atom); 108.2